## Conformers, computed (isolated molecules, atoms numbered as in the SMILES, hydrogens last, ±0.1 kcal/mol)

### N#CCNS(=O)(=O)CO

conformer: shape | relative energy (kcal/mol)
- 1: C2-C3-N4-S5 -77°; C3-N4-S5-O6 -36°; N4-S5-C8-O9 63°; S5-C8-O9-H15 62° | 0.00
- 2: C2-C3-N4-S5 79°; C3-N4-S5-O6 44°; N4-S5-C8-O9 -48°; S5-C8-O9-H15 101° | 0.77
- 3: C2-C3-N4-S5 96°; C3-N4-S5-O6 46°; N4-S5-C8-O9 71°; S5-C8-O9-H15 60° | 1.44
- 4: C2-C3-N4-S5 -76°; C3-N4-S5-O6 -148°; N4-S5-C8-O9 68°; S5-C8-O9-H15 56° | 1.75
- 5: C2-C3-N4-S5 -176°; C3-N4-S5-O6 -149°; N4-S5-C8-O9 -67°; S5-C8-O9-H15 -64° | 1.93

15
N#CCNS(=O)(=O)CO conformer 1, 0.00 kcal/mol
N -0.76 2.58 1.17
C -0.94 1.45 1.34
C -1.14 0.00 1.51
N -0.09 -0.81 0.93
S -0.04 -1.05 -0.69
O -1.40 -1.14 -1.12
O 0.91 -2.10 -0.90
C 0.69 0.41 -1.41
O 2.01 0.55 -0.96
H -2.08 -0.28 1.05
H -1.20 -0.21 2.58
H 0.83 -0.71 1.34
H 0.61 0.27 -2.49
H 0.12 1.28 -1.10
H 2.50 -0.23 -1.25

15
N#CCNS(=O)(=O)CO conformer 2, 0.77 kcal/mol
N -1.68 0.45 -1.99
C -1.07 -0.43 -1.57
C -0.20 -1.46 -0.97
N 0.95 -0.87 -0.29
S 0.75 -0.22 1.21
O -0.05 -1.14 1.95
O 2.06 0.17 1.61
C -0.24 1.27 0.99
O 0.24 2.07 -0.05
H -0.76 -2.04 -0.25
H 0.15 -2.13 -1.75
H 1.58 -0.33 -0.86
H -1.27 0.95 0.85
H -0.15 1.79 1.94
H -0.31 1.92 -0.82

15
N#CCNS(=O)(=O)CO conformer 3, 1.44 kcal/mol
N 0.79 -2.94 -0.44
C 0.41 -2.15 0.32
C 0.02 -1.13 1.30
N 0.70 0.14 1.11
S 0.04 1.36 0.26
O -1.31 1.48 0.71
O 0.97 2.43 0.32
C -0.09 0.84 -1.46
O -1.08 -0.13 -1.60
H 0.23 -1.50 2.30
H -1.05 -0.94 1.23
H 1.71 0.11 1.04
H -0.29 1.76 -2.02
H 0.86 0.42 -1.76
H -1.91 0.26 -1.30

15
N#CCNS(=O)(=O)CO conformer 4, 1.75 kcal/mol
N -0.26 2.91 -0.80
C -0.02 2.27 0.14
C 0.26 1.42 1.30
N 0.66 0.08 0.87
S -0.47 -0.97 0.33
O -0.01 -2.27 0.70
O -1.76 -0.48 0.71
C -0.36 -0.88 -1.45
O 0.84 -1.42 -1.90
H 1.09 1.85 1.85
H -0.62 1.40 1.94
H 1.38 -0.37 1.41
H -1.25 -1.41 -1.80
H -0.41 0.17 -1.74
H 0.91 -2.32 -1.57

### N#CCNS(=O)(=O)CS

- 1: C2-C3-N4-S5 -77°; C3-N4-S5-O6 -37°; N4-S5-C8-S9 57°; S5-C8-S9-H15 63° | 0.00
- 2: C2-C3-N4-S5 -78°; C3-N4-S5-O6 -39°; N4-S5-C8-S9 54°; S5-C8-S9-H15 -102° | 0.73
- 3: C2-C3-N4-S5 173°; C3-N4-S5-O6 142°; N4-S5-C8-S9 62°; S5-C8-S9-H15 66° | 2.33
- 4: C2-C3-N4-S5 127°; C3-N4-S5-O6 14°; N4-S5-C8-S9 57°; S5-C8-S9-H15 -82° | 2.38
- 5: C2-C3-N4-S5 -77°; C3-N4-S5-O6 -148°; N4-S5-C8-S9 178°; S5-C8-S9-H15 -65° | 3.43

15
N#CCNS(=O)(=O)CS conformer 1, 0.00 kcal/mol
N 2.00 -1.54 -1.42
C 0.86 -1.57 -1.22
C -0.58 -1.56 -0.92
N -1.09 -0.25 -0.57
S -0.81 0.36 0.93
O -0.89 -0.75 1.83
O -1.63 1.51 1.05
C 0.89 0.92 0.94
S 1.22 2.15 -0.33
H -1.12 -1.92 -1.79
H -0.78 -2.24 -0.09
H -1.02 0.46 -1.28
H 1.06 1.30 1.95
H 1.54 0.07 0.76
H 0.36 3.06 0.15

15
N#CCNS(=O)(=O)CS conformer 2, 0.73 kcal/mol
N -0.68 2.48 -0.82
C 0.08 1.98 -0.11
C 1.03 1.25 0.76
N 1.25 -0.12 0.34
S 0.14 -1.27 0.69
O -0.33 -0.98 2.01
O 0.73 -2.51 0.34
C -1.25 -1.01 -0.41
S -0.78 -0.98 -2.15
H 1.98 1.78 0.76
H 0.65 1.24 1.78
H 1.66 -0.25 -0.58
H -1.91 -1.86 -0.22
H -1.75 -0.09 -0.12
H -0.83 0.35 -2.27

15
N#CCNS(=O)(=O)CS conformer 3, 2.33 kcal/mol
N -3.15 1.28 -1.93
C -2.47 0.90 -1.08
C -1.62 0.39 0.00
N -0.61 -0.49 -0.57
S 0.57 -1.07 0.42
O 0.83 -2.41 0.01
O 0.24 -0.74 1.77
C 2.00 -0.11 -0.03
S 1.81 1.65 0.27
H -1.12 1.22 0.49
H -2.25 -0.11 0.74
H -0.96 -1.24 -1.15
H 2.83 -0.54 0.53
H 2.16 -0.26 -1.09
H 1.75 1.54 1.60

15
N#CCNS(=O)(=O)CS conformer 4, 2.38 kcal/mol
N -1.19 -2.86 -1.23
C -0.39 -2.31 -0.60
C 0.64 -1.59 0.16
N 0.88 -0.28 -0.41
S 0.80 1.09 0.49
O 0.78 0.71 1.87
O 1.77 1.98 -0.04
C -0.80 1.77 0.09
S -2.17 0.64 0.40
H 0.29 -1.45 1.18
H 1.55 -2.18 0.19
H 1.57 -0.20 -1.15
H -0.76 2.10 -0.94
H -0.91 2.63 0.75
H -2.05 -0.04 -0.75

### N#CCNS(=O)(=O)Cc1ccccc1

- 1: C2-C3-N4-S5 -78°; C3-N4-S5-O6 -32°; N4-S5-C8-C9 60°; S5-C8-C9-C10 -106° | 0.00
- 2: C2-C3-N4-S5 151°; C3-N4-S5-O6 17°; N4-S5-C8-C9 56°; S5-C8-C9-C10 81° | 0.66
- 3: C2-C3-N4-S5 -86°; C3-N4-S5-O6 148°; N4-S5-C8-C9 56°; S5-C8-C9-C10 -100° | 1.65
- 4: C2-C3-N4-S5 -78°; C3-N4-S5-O6 -15°; N4-S5-C8-C9 -177°; S5-C8-C9-C10 -85° | 2.67

### N#CCS(=O)(=O)NCC(=O)O

- 1: C2-C3-S4-O5 -62°; C3-S4-N7-C8 -100°; S4-N7-C8-C9 -144°; N7-C8-C9-O10 3°; C8-C9-O11-H17 -180° | 0.00
- 2: C2-C3-S4-O5 -172°; C3-S4-N7-C8 -106°; S4-N7-C8-C9 78°; N7-C8-C9-O10 -5°; C8-C9-O11-H17 178° | 0.41
- 3: C2-C3-S4-O5 64°; C3-S4-N7-C8 -67°; S4-N7-C8-C9 88°; N7-C8-C9-O10 -102°; C8-C9-O11-H17 -171° | 1.72
- 4: C2-C3-S4-O5 62°; C3-S4-N7-C8 -72°; S4-N7-C8-C9 178°; N7-C8-C9-O10 -8°; C8-C9-O11-H17 178° | 1.78

17
N#CCS(=O)(=O)NCC(=O)O conformer 1, 0.00 kcal/mol
N 1.65 -1.08 2.37
C 0.54 -1.29 2.15
C -0.86 -1.53 1.80
S -1.47 -0.24 0.71
O -1.38 0.98 1.44
O -2.70 -0.73 0.19
N -0.39 -0.25 -0.49
C 0.68 0.74 -0.55
C 0.92 1.09 -1.99
O 0.29 0.65 -2.91
O 1.93 1.95 -2.12
H -0.97 -2.48 1.29
H -1.49 -1.51 2.69
H -0.80 -0.47 -1.39
H 1.60 0.36 -0.12
H 0.41 1.65 -0.00
H 2.03 2.14 -3.06

17
N#CCS(=O)(=O)NCC(=O)O conformer 2, 0.41 kcal/mol
N 3.10 -1.33 1.27
C 2.61 -0.53 0.59
C 1.97 0.46 -0.26
S 0.62 1.27 0.60
O -0.05 2.06 -0.38
O 1.16 1.82 1.80
N -0.37 0.06 1.02
C -1.62 -0.17 0.34
C -1.44 -0.86 -0.99
O -0.39 -1.13 -1.51
O -2.63 -1.12 -1.54
H 1.55 -0.01 -1.14
H 2.66 1.25 -0.53
H -0.30 -0.20 2.00
H -2.17 0.75 0.16
H -2.24 -0.81 0.97
H -2.47 -1.53 -2.40

17
N#CCS(=O)(=O)NCC(=O)O conformer 3, 1.72 kcal/mol
N -1.55 -1.70 1.56
C -0.43 -1.53 1.32
C 0.94 -1.23 0.95
S 1.27 0.54 1.08
O 1.12 0.89 2.45
O 2.48 0.74 0.35
N 0.08 1.30 0.29
C -0.06 1.19 -1.16
C -0.90 -0.02 -1.52
O -0.47 -1.07 -1.91
O -2.20 0.21 -1.27
H 1.13 -1.53 -0.08
H 1.65 -1.71 1.62
H -0.78 1.38 0.82
H 0.93 1.08 -1.59
H -0.53 2.10 -1.53
H -2.67 -0.63 -1.38

17
N#CCS(=O)(=O)NCC(=O)O conformer 4, 1.78 kcal/mol
N 2.45 1.51 1.62
C 1.42 1.08 1.92
C 0.10 0.54 2.22
S -0.17 -1.04 1.40
O 0.80 -1.94 1.92
O -1.57 -1.26 1.51
N 0.17 -0.82 -0.15
C -0.71 -0.06 -1.02
C -0.07 0.01 -2.38
O 1.04 -0.36 -2.64
O -0.91 0.57 -3.27
H -0.02 0.35 3.28
H -0.68 1.23 1.89
H 1.15 -0.86 -0.42
H -1.68 -0.54 -1.09
H -0.86 0.97 -0.68
H -0.44 0.61 -4.11

### N#CCS(=O)(=O)NCC(N)=O

- 1: C2-C3-S4-O5 178°; C3-S4-N7-C8 66°; S4-N7-C8-C9 -96°; N7-C8-C9-N10 174°; C8-C9-N10-H17 -22° | 0.00
- 2: C2-C3-S4-O5 58°; C3-S4-N7-C8 -88°; S4-N7-C8-C9 85°; N7-C8-C9-N10 170°; C8-C9-N10-H17 176° | 2.08
- 3: C2-C3-S4-O5 -61°; C3-S4-N7-C8 68°; S4-N7-C8-C9 132°; N7-C8-C9-N10 -16°; C8-C9-N10-H17 -6° | 3.19
- 4: C2-C3-S4-O5 -66°; C3-S4-N7-C8 -74°; S4-N7-C8-C9 94°; N7-C8-C9-N10 -178°; C8-C9-N10-H17 2° | 3.62

18
N#CCS(=O)(=O)NCC(N)=O conformer 1, 0.00 kcal/mol
N 0.54 -0.69 -2.36
C -0.13 0.15 -1.93
C -0.95 1.19 -1.33
S -0.12 1.98 0.07
O -1.03 3.00 0.49
O 1.20 2.26 -0.35
N -0.04 0.90 1.27
C 0.77 -0.29 1.13
C -0.07 -1.47 0.67
N 0.62 -2.60 0.40
O -1.29 -1.39 0.63
H -1.14 1.99 -2.04
H -1.89 0.78 -0.97
H -0.96 0.71 1.65
H 1.58 -0.09 0.43
H 1.22 -0.53 2.09
H 1.59 -2.54 0.18
H 0.10 -3.35 -0.03

18
N#CCS(=O)(=O)NCC(N)=O conformer 2, 2.08 kcal/mol
N -1.49 -1.36 2.88
C -0.71 -0.57 2.55
C 0.24 0.44 2.10
S -0.52 1.52 0.88
O -1.66 2.09 1.53
O 0.53 2.31 0.34
N -1.08 0.58 -0.32
C -0.26 0.21 -1.45
C 0.62 -1.01 -1.20
N 1.24 -1.49 -2.31
O 0.76 -1.51 -0.10
H 0.54 1.09 2.92
H 1.10 -0.04 1.64
H -1.82 -0.04 -0.05
H -0.91 0.03 -2.30
H 0.38 1.06 -1.69
H 1.88 -2.25 -2.21
H 1.15 -1.04 -3.20

18
N#CCS(=O)(=O)NCC(N)=O conformer 3, 3.19 kcal/mol
N -0.08 3.62 0.36
C 0.74 2.82 0.20
C 1.71 1.75 0.00
S 1.23 0.28 0.92
O 1.21 0.63 2.30
O 2.05 -0.76 0.41
N -0.31 -0.04 0.50
C -0.64 -0.47 -0.85
C -1.55 -1.69 -0.90
N -1.66 -2.40 0.24
O -2.12 -1.97 -1.94
H 1.77 1.48 -1.05
H 2.69 2.03 0.37
H -0.96 0.58 0.96
H -1.12 0.32 -1.43
H 0.28 -0.76 -1.36
H -1.09 -2.17 1.04
H -2.17 -3.26 0.22

18
N#CCS(=O)(=O)NCC(N)=O conformer 4, 3.62 kcal/mol
N -4.20 0.47 1.13
C -3.07 0.55 0.89
C -1.65 0.66 0.57
S -0.70 -0.51 1.55
O -0.82 -0.12 2.90
O -1.05 -1.81 1.08
N 0.85 -0.27 1.13
C 1.36 -0.71 -0.15
C 1.30 0.38 -1.21
N 1.73 -0.00 -2.43
O 0.90 1.50 -0.95
H -1.28 1.66 0.80
H -1.48 0.46 -0.48
H 1.20 0.63 1.45
H 0.78 -1.59 -0.45
H 2.40 -1.03 -0.03
H 2.03 -0.94 -2.63
H 1.72 0.68 -3.18

### N#CCS(=O)(=O)NCC1CC1

- 1: C2-C3-S4-O5 66°; C3-S4-N7-C8 -79°; S4-N7-C8-C9 76°; N7-C8-C9-C10 -94° | 0.00
- 2: C2-C3-S4-O5 61°; C3-S4-N7-C8 103°; S4-N7-C8-C9 86°; N7-C8-C9-C10 79° | 0.32
- 3: C2-C3-S4-O5 62°; C3-S4-N7-C8 103°; S4-N7-C8-C9 -172°; N7-C8-C9-C10 -81° | 0.53
- 4: C2-C3-S4-O5 -167°; C3-S4-N7-C8 102°; S4-N7-C8-C9 -168°; N7-C8-C9-C10 80° | 0.81
- 5: C2-C3-S4-O5 172°; C3-S4-N7-C8 101°; S4-N7-C8-C9 85°; N7-C8-C9-C10 81° | 1.13